Calculated positions (Å), relaxed molecules. Atoms in the order of the SMILES, hydrogens last

atom x y z
C1 -2.712 0.697 -0.383
C2 -1.209 0.745 -0.426
O3 -0.602 1.745 -0.096
C4 -0.520 -0.506 -0.920
C5 1.001 -0.452 -0.959
C6 1.713 -0.838 0.328
Br7 1.302 -2.700 0.795
C8 1.395 0.019 1.545
O9 1.790 1.351 1.326
H10 -3.103 1.629 0.013
H11 -3.039 -0.140 0.235
H12 -3.103 0.528 -1.387
H13 -0.915 -0.692 -1.921
H14 -0.868 -1.348 -0.317
H15 1.361 -1.110 -1.749
H16 1.325 0.560 -1.214
H17 2.786 -0.836 0.163
H18 1.956 -0.354 2.399
H19 0.331 -0.057 1.790
H20 1.106 1.757 0.777

Bonds of each atom but hydrogen, with their lengths:
C1: C2 1.504, H10 1.086, H11 1.091, H12 1.091
C2: C1 1.504, O3 1.215, C4 1.511
O3: C2 1.215
C4: C2 1.511, C5 1.522, H13 1.092, H14 1.093
C5: C4 1.522, C6 1.521, H15 1.089, H16 1.093
C6: C5 1.521, Br7 1.963, C8 1.522, H17 1.086
Br7: C6 1.963
C8: C6 1.522, O9 1.406, H18 1.088, H19 1.094
O9: C8 1.406, H20 0.966

Double bond: C2=O3

C6 [C@H]: H17, Br7, C8 anticlockwise seen from C5

SMILES: CC(=O)CC[C@H](Br)CO

---

atom x y z
C1 1.880 -0.737 3.336
C2 1.646 -1.492 2.425
C3 1.362 -2.406 1.322
C4 0.426 -1.856 0.278
C5 -0.121 -0.642 0.287
C6 -1.029 -0.128 -0.787
C7 -0.461 1.090 -1.474
C8 -1.391 2.086 -2.102
C9 -0.645 2.439 -0.842
H10 2.092 -0.081 4.141
H11 2.304 -2.688 0.848
H12 0.945 -3.330 1.730
H13 0.203 -2.536 -0.538
H14 0.112 0.035 1.100
H15 -1.222 -0.916 -1.518
H16 -1.995 0.148 -0.351
H17 0.482 0.926 -1.980
H18 -2.450 1.892 -2.018
H19 -1.087 2.565 -3.020
H20 -1.210 2.479 0.078
H21 0.160 3.154 -0.912

Bonds of each atom but hydrogen, with their lengths:
C1: C2 1.206, H10 1.060
C2: C1 1.206, C3 1.460
C3: C2 1.460, C4 1.506, H11 1.092, H12 1.093
C4: C3 1.506, C5 1.332, H13 1.085
C5: C4 1.332, C6 1.497, H14 1.083
C6: C5 1.497, C7 1.509, H15 1.092, H16 1.095
C7: C6 1.509, C8 1.500, C9 1.501, H17 1.083
C8: C7 1.500, C9 1.506, H18 1.080, H19 1.079
C9: C7 1.501, C8 1.506, H20 1.080, H21 1.079

Double bond: C4=C5
Triple bond: C1#C2

C4=C5 E: C3 and C6 on opposite sides

SMILES: C#CC/C=C/CC1CC1